Reaction thermochemistry (computed, gas phase, 298.15 K, machine-learned potential, ±0.03 eV)

| reaction | type | reaction enthalpy (eV) | ΔG (eV) |
| --- | --- | --- | --- |
| CCOc1cccc(C(=O)OC)c1 + ClCl → CCOc1cccc(C(=O)OCCl)c1 + Cl | chlorination of a saturated carbon | -1.225 | -1.186 |
| O=C(O)CCC(=O)C(O)B(O)O + C#N → N#CC(O)(CCC(=O)O)C(O)B(O)O | addition of hydrogen cyanide to the carbonyl group | -0.260 | 0.197 |
| CC(=O)NC1CC(C(N)=O)C(=O)O1 + ClCl → CC(=O)NC1(Cl)CC(C(N)=O)C(=O)O1 + Cl | chlorination of a saturated carbon | -1.144 | -1.092 |
| CN(C)NC(=S)N[N+](=O)[O-] + ClCl → CN(CCl)NC(=S)N[N+](=O)[O-] + Cl | chlorination of a saturated carbon | -1.427 | -1.399 |
| COC(=O)c1ccccc1C(=O)O + C → COC(=O)c1ccccc1C + O=CO | exchange of groups with methane | 0.231 | 0.146 |
| CC(C)(C)c1ncccc1Cc1ccccc1 + ClCl → CC(C)(C)c1ncccc1C(Cl)c1ccccc1 + Cl | chlorination of a saturated carbon | -1.216 | -1.182 |
| CN(CC#N)C(=O)CC=O + C → CC(=O)N(C)CC#N + CC=O | exchange of groups with methane | 0.003 | -0.094 |
| C=CC1CCC(=O)C(CC)C1 + NO → C=CC1CCC(=NO)C(CC)C1 + O | oxime formation | -0.440 | -0.366 |
| Cc1cc(Cl)cc(COC2(C)SCC2(Cl)C(N)=O)c1Cl + ClCl → Cc1cc(Cl)c(Cl)c(COC2(C)SCC2(Cl)C(N)=O)c1Cl + Cl | chlorination of the aromatic ring | -1.042 | -1.037 |
| NCCCc1ccc(N)cc1 + O[N+](=O)[O-] → NCCCc1ccc(N)cc1[N+](=O)[O-] + O | nitration of the aromatic ring with nitric acid | -1.270 | -1.194 |
| CNc1cn[nH]c1C + O[N+](=O)[O-] → CNc1c([N+](=O)[O-])n[nH]c1C + O | nitration of the aromatic ring with nitric acid | -1.291 | -1.206 |